Geometry of CC(=O)N[C@@H]1CCC[C@H](S(C)(=O)=O)N1, C8H16N2O3S (computed, gas phase, Å, at the energy minimum):

Rotational constants (GHz): 1.234, 0.310, 0.275

30
C8H16N2O3S
C 1.30 -0.18 4.28
C 1.31 -0.79 2.91
O 1.96 -1.79 2.64
N 0.55 -0.15 1.97
C 0.56 -0.56 0.59
C 1.70 0.05 -0.20
C 1.60 -0.32 -1.67
C 0.24 0.11 -2.22
C -0.86 -0.50 -1.37
S -2.50 -0.04 -1.91
C -2.54 1.72 -1.80
O -2.63 -0.42 -3.29
O -3.41 -0.56 -0.93
N -0.72 -0.13 0.02
H 1.18 -0.97 5.01
H 2.27 0.30 4.46
H 0.51 0.56 4.41
H 0.15 0.74 2.18
H 0.67 -1.65 0.58
H 2.64 -0.30 0.23
H 1.66 1.14 -0.09
H 2.40 0.15 -2.24
H 1.71 -1.40 -1.79
H 0.17 1.20 -2.18
H 0.11 -0.20 -3.26
H -0.87 -1.59 -1.54
H -1.91 2.15 -2.57
H -3.58 1.99 -1.97
H -2.22 2.01 -0.80
H -1.48 -0.57 0.54